# Calculated acidities of FC(F)(F)C1C=CCCC1S (isolated molecules, 298.15 K, ±2 kJ/mol)

ion formed	atom	deprotonation enthalpy (kJ/mol)
FC(F)(F)C1C=CCCC1[S-]	S	1440.2